Calculated geometry (isolated molecules, Å, at the energy minimum):

**CC(=O)[SiH2]CF, C3H7FOSi**

13
C3H7FOSi
H 2.473 0.037 -0.726
F 2.714 -1.916 -0.244
H -2.235 2.117 0.323
H 2.358 -0.348 0.988
O 0.257 1.745 0.403
H -2.507 0.422 0.817
C -2.009 1.077 0.100
C -0.523 0.842 0.150
Si 0.222 -0.896 -0.182
C 2.084 -0.688 -0.011
H -0.301 -1.858 0.807
H -2.388 0.814 -0.888
H -0.144 -1.349 -1.538

Rotational constants (GHz): 6.950, 1.370, 1.176

**O=C(O)N(c1ccncc1)C1CC1, C9H10N2O2**

23
C9H10N2O2
C 1.151 0.534 1.013
H 1.465 1.321 -1.024
H -2.901 2.379 -0.937
O 1.433 -1.859 1.939
H -2.875 -1.325 -2.696
H -0.993 1.809 0.506
C 2.610 0.493 0.682
H -0.970 -2.074 -1.328
H 3.295 0.831 1.444
H 2.948 -0.345 0.094
C -0.810 -0.192 -0.286
C -1.360 -1.078 -1.209
H 1.422 -2.774 2.240
C 1.718 1.494 0.010
C -2.452 1.397 -1.005
N -2.994 0.562 -1.893
N 0.308 -0.525 0.517
O -0.266 -2.742 0.770
C 0.424 -1.791 1.041
H 1.783 2.531 0.300
C -1.376 1.078 -0.188
C -2.438 -0.650 -1.973
H 0.876 0.925 1.983

Rotational constants (GHz): 1.366, 0.641, 0.475

**CC(C)(C)C[C@H](C#N)c1ccco1, C11H15NO**

28
C11H15NO
H -1.893 0.073 -0.847
C -0.170 1.312 -0.409
H 0.221 1.848 0.457
H -2.101 -2.330 0.413
H 2.538 -0.876 -0.423
H 2.335 2.114 -0.911
C -1.597 -1.751 1.166
H 1.213 -0.977 -2.622
H 2.052 0.262 0.836
C -0.556 -1.114 3.028
H 1.482 1.997 -2.453
C -1.280 -0.435 1.084
C -2.449 1.596 0.440
H 2.790 0.870 -2.077
C -1.119 -2.197 2.441
H 1.048 -1.145 0.476
C 0.945 0.449 -1.022
C 1.681 -0.378 0.034
H -0.253 -1.246 -1.688
H -1.190 -3.184 2.860
O -0.649 -0.026 2.216
C 0.394 -0.474 -2.107
C -1.464 0.587 0.014
N -3.206 2.406 0.767
C 1.947 1.417 -1.655
H -0.464 2.067 -1.142
H -0.079 -0.950 3.976
H -0.174 0.088 -2.852

Rotational constants (GHz): 1.006, 0.669, 0.493

**O=C=NCC=O, C3H3NO2**

9
C3H3NO2
N -0.126 0.632 1.069
O 2.143 0.828 1.722
H -1.439 0.821 -0.526
H -0.502 -1.059 -1.901
C 1.061 0.679 1.315
C -0.845 0.056 -0.020
H -1.556 -0.688 0.348
C 0.034 -0.610 -1.048
O 1.232 -0.659 -0.959

Rotational constants (GHz): 7.132, 3.062, 2.171

**O=C(C[C@]1(F)CCCN1)C1CC1, C9H14FNO**

26
C9H14FNO
N -1.228 -0.120 0.934
C 1.692 2.371 -0.227
H -3.338 -0.874 -1.443
H 1.219 -2.260 0.061
C 0.857 -1.333 0.502
H -3.269 -0.744 0.974
C 1.440 -0.165 -0.267
H -1.131 -0.037 1.936
H 3.677 2.241 0.747
H -2.997 0.959 0.554
H 1.154 -1.297 1.551
H 1.289 2.310 -1.226
C -0.662 -1.323 0.434
H 1.382 3.216 0.367
C 1.819 1.049 0.493
C -2.607 -0.051 0.445
H -2.114 0.388 -1.599
C -2.426 -0.473 -1.009
F -1.071 -2.426 1.239
C 3.042 1.797 -0.003
H -1.653 -2.529 -1.016
C -1.289 -1.507 -0.949
O 1.590 -0.231 -1.472
H 3.537 1.353 -0.853
H -0.549 -1.351 -1.730
H 1.634 1.039 1.556

Rotational constants (GHz): 1.650, 0.602, 0.563